## Calculated vibrations (isolated molecules, harmonic)

### CNCCc1sc(NCc2nnn[nH]2)nc1N, C8H14N8S

Frequencies (harmonic, cm-1): 24, 35, 64, 69, 95, 102, 130, 159, 163, 188, 232, 248, 254, 279, 312, 338, 341, 376, 424, 446, 493, 518, 547, 604, 624, 638, 666, 685, 715, 716, 773, 778, 812, 823, 871, 953, 976, 1002, 1004, 1044, 1062, 1080, 1084, 1094, 1113, 1127, 1150, 1165, 1197, 1228, 1243, 1257, 1268, 1302, 1317, 1343, 1368, 1392, 1394, 1414, 1461, 1471, 1477, 1477, 1494, 1503, 1514, 1522, 1526, 1569, 1587, 1617, 1669, 2953, 2981, 3031, 3062, 3080, 3083, 3085, 3128, 3150, 3501, 3536, 3570, 3626, 3650
Zero-point energy: 156.5 kcal/mol
Entropy at 298.15 K (vibrations below 60 cm^-1 counted as 60): 547.5 J/(mol K)
Rotational constants (GHz): 0.704, 0.237, 0.201

### O=C(C[C@H]1CC[C@H](O)C1)c1nnsn1, C8H11N3O2S

Frequencies (harmonic, cm-1): 20, 29, 31, 83, 101, 128, 170, 206, 265, 293, 315, 380, 403, 429, 481, 510, 575, 617, 630, 724, 755, 768, 782, 825, 846, 882, 884, 896, 950, 958, 962, 1006, 1044, 1067, 1087, 1103, 1145, 1182, 1202, 1214, 1220, 1242, 1284, 1296, 1306, 1309, 1331, 1352, 1358, 1386, 1414, 1421, 1444, 1468, 1482, 1489, 1513, 1773, 3017, 3026, 3038, 3042, 3058, 3072, 3078, 3101, 3105, 3128, 3836
Zero-point energy: 122.3 kcal/mol
Entropy at 298.15 K (vibrations below 60 cm^-1 counted as 60): 482.9 J/(mol K)
Rotational constants (GHz): 2.083, 0.241, 0.224

### O=C(C[C@H]1CC[C@@H](O)C1)c1nnsn1, C8H11N3O2S

Frequencies (harmonic, cm-1): 19, 29, 45, 89, 100, 172, 186, 220, 268, 302, 330, 389, 405, 415, 489, 511, 576, 619, 627, 719, 737, 770, 821, 830, 849, 880, 884, 897, 935, 961, 987, 1014, 1026, 1046, 1086, 1100, 1122, 1184, 1198, 1213, 1216, 1240, 1262, 1289, 1314, 1322, 1338, 1349, 1360, 1379, 1410, 1421, 1445, 1468, 1480, 1491, 1506, 1771, 3030, 3035, 3047, 3057, 3062, 3072, 3079, 3090, 3112, 3122, 3836
Zero-point energy: 122.4 kcal/mol
Entropy at 298.15 K (vibrations below 60 cm^-1 counted as 60): 478.1 J/(mol K)
Rotational constants (GHz): 1.700, 0.262, 0.252